**Bonds broken and formed (computed, isolated molecules, 298.15 K, bond dissociation enthalpies in kcal/mol, ±0.5 kcal/mol)**

C#Cc1ncc(C2CC2)cn1 + BrBr (bromine) → BrC1CC1 (bromocyclopropane) + C#Cc1ncc(Br)cn1
Broken: C-C in C#Cc1ncc(C2CC2)cn1 115.1, Br-Br in BrBr (bromine) 46.0
Formed: C-Br in BrC1CC1 (bromocyclopropane) 77.5, C-Br in C#Cc1ncc(Br)cn1 82.3
ΔH = 161.1 - 159.8 = 1.3 kcal/mol

C#Cc1ncc(N)cn1 + N (ammonia) → Nc1cnc(N)nc1 + C#C (acetylene)
Broken: C-C in C#Cc1ncc(N)cn1 134.4, N-H in N (ammonia) 107.2
Formed: C-N in Nc1cnc(N)nc1 109.4, C-H in C#C (acetylene) 133.2
ΔH = 241.6 - 242.6 = -1.0 kcal/mol